Reaction thermochemistry (computed, gas phase, 298.15 K, ±3 kJ/mol)

reaction: type; heat of reaction (kJ/mol)
ammonia, N + O=C(O)C1CC(Br)CCC1=O = NC(=O)C1CC(Br)CCC1=O + water, O: reverse of the hydrolysis of the C(=O)-N bond; -13.1
NC(=O)C1CC(C2CC2)CCC1=NO + water, O = NC(=O)C1CC(C2CC2)CCC1=O + hydroxylamine, NO: reverse of the oxime formation; 47.8
NC(=O)C1CC(Cc2ccccc2)CCC1O = NC(=O)C1CC(Cc2ccccc2)CCC1=O + hydrogen, [H][H]: reverse of the hydrogenation of the C=O bond; 71.8
COC1(O)CCC(Cl)CC1C(N)=O = NC(=O)C1CC(Cl)CCC1=O + methanol, CO: reverse of the addition of methanol to the carbonyl group; 61.0
NC(=O)C1(Cl)CC(F)CCC1=O + hydrogen chloride, Cl = NC(=O)C1CC(F)CCC1=O + chlorine, ClCl: reverse of the chlorination of a saturated carbon; 105.6
CC1CC(N)CCC1=O + formamide, NC=O = NC(=O)C1CC(N)CCC1=O + methane, C: reverse of the exchange of groups with methane; -39.0
NC(=O)C1CC(O)CCC1=NO + water, O = NC(=O)C1CC(O)CCC1=O + hydroxylamine, NO: reverse of the oxime formation; 53.6
NC(=O)C1CC(S)CCC1(O)O = NC(=O)C1CC(S)CCC1=O + water, O: reverse of the hydration of the carbonyl group; 42.1
CC1CC(C(N)=O)CCC1=O + formic acid, O=CO = NC(=O)C1CCC(=O)C(C(=O)O)C1 + methane, C: reverse of the exchange of groups with methane; -33.7
CN=C1CCC(C(N)=O)CC1C(F)(F)F + water, O = NC(=O)C1CCC(=O)C(C(F)(F)F)C1 + methylamine, CN: reverse of the imine formation with methylamine; 6.2
NC(=O)C1CCC(O)(O)C(C(N)=O)C1 = NC(=O)C1CCC(=O)C(C(N)=O)C1 + water, O: reverse of the hydration of the carbonyl group; 35.0
NC(=O)C1CC(C2CC2)C(=O)CC1Cl + hydrogen chloride, Cl = NC(=O)C1CCC(=O)C(C2CC2)C1 + chlorine, ClCl: reverse of the chlorination of a saturated carbon; 129.7